Isomers of C9H12ClN, calculated (gas phase, 298.15 K, ±2 kJ/mol)

isomer: enthalpy above the lowest of these (kJ/mol)
CC(C)c1cc(Cl)ccc1N: 0
CC(C)c1c(N)cccc1Cl: 11
Cc1ccc(N(C)CCl)cc1: 43
CNCCc1ccccc1Cl: 52
Cc1ccc(Cl)c(N(C)C)c1: 66
C=Cn1cccc1C(C)(C)Cl: 95